Computed positions (Å), relaxed molecules. Atoms in no particular order

{"atoms": ["C", "C", "C", "C", "Cl", "H", "H", "H", "H", "H", "H", "C", "H", "H", "H", "C", "H", "C", "O", "C", "C", "C", "N", "C", "C", "C", "H", "C", "H"],
 "positions": [[-0.39, 1.86, 3.284], [0.466, -1.812, -2.716], [1.983, 1.114, 0.415], [-1.162, -1.624, -0.934], [-2.44, 3.575, 3.675], [2.871, 0.951, 1.02], [2.24, 1.749, -0.432], [-1.894, -4.233, -2.972], [1.233, 0.506, 2.937], [0.148, -3.416, -4.1], [1.488, -2.116, -0.042], [-1.836, -2.73, -1.44], [-1.51, -1.102, -0.054], [-2.73, -3.083, -0.947], [-0.59, 1.513, 4.286], [-0.926, 3.344, 1.452], [-1.539, 4.135, 1.046], [-0.019, -1.178, -1.582], [0.625, -0.045, -1.113], [0.632, 1.307, 2.525], [0.102, 2.778, 0.705], [0.891, 1.759, 1.231], [1.928, -1.312, 0.403], [-1.366, -3.376, -2.58], [-1.162, 2.878, 2.737], [1.53, -0.222, -0.095], [0.285, 3.131, -0.301], [-0.217, -2.917, -3.215], [1.359, -1.436, -3.193]]}

SMILES: N=C(Cc1ccc(Cl)cc1)Oc1ccccc1

---

{"atoms": ["H", "C", "C", "H", "O", "H", "C", "N", "H", "C", "H", "C", "H", "H", "O", "H", "H", "N", "C", "C", "C", "H", "H", "C", "C", "C", "H", "C"],
 "positions": [[0.6, 0.297, 2.082], [1.414, 0.468, 1.394], [-2.798, -0.955, -1.174], [-2.859, -1.681, 0.926], [-2.49, -1.936, -2.139], [4.331, 1.165, -1.034], [-0.898, -1.141, 0.485], [4.75, 2.017, 1.435], [-4.689, -1.908, -0.83], [1.318, 0.043, 0.066], [-0.568, -1.406, 1.479], [3.602, 1.399, 0.976], [2.303, -0.008, -1.829], [-4.718, -0.675, -2.087], [-0.009, -0.816, -1.677], [5.323, 2.454, 0.736], [2.596, 1.467, 2.874], [-5.138, 0.833, 0.66], [3.51, 0.973, -0.356], [2.537, 1.14, 1.845], [0.126, -0.645, -0.467], [-2.433, 0.026, -1.496], [-1.534, -1.846, -2.274], [-4.797, 0.058, -0.127], [-4.32, -0.919, -1.104], [-2.191, -1.288, 0.169], [4.65, 2.573, 2.266], [2.383, 0.312, -0.801]]}

SMILES: N#CC[C@H](O)/C=C\C(=O)c1ccc(N)cc1

---

{"atoms": ["H", "C", "H", "C", "C", "H", "H", "C", "O", "C", "C", "H", "C", "C", "H", "C", "O", "H", "C", "H", "H", "H", "H", "N"],
 "positions": [[-1.479, -3.554, 0.057], [2.342, 0.687, 0.751], [-2.487, -2.785, 2.18], [-1.881, -2.111, 1.592], [-1.314, -2.542, 0.399], [-0.693, 1.064, 1.619], [-2.094, -0.469, 2.96], [0.494, 0.615, -0.744], [1.333, 1.409, 0.053], [-0.881, 0.056, 1.275], [0.275, 2.491, -2.327], [1.682, 0.535, -2.256], [-0.532, -1.677, -0.362], [-0.46, 1.618, -1.415], [2.91, 1.428, 1.301], [-1.661, -0.809, 2.031], [1.216, -0.103, -1.704], [-1.212, 1.068, -1.979], [-0.313, -0.374, 0.076], [-0.957, 2.213, -0.653], [-0.087, -2.009, -1.286], [2.996, 0.161, 0.058], [1.903, -0.029, 1.445], [0.901, 3.12, -3.068]]}

SMILES: CO[C@](O)(CC#N)c1ccccc1

---

{"atoms": ["H", "H", "H", "H", "O", "C", "C", "H", "C", "H", "C", "C", "C", "C", "H", "H", "C", "H", "H"],
 "positions": [[0.206, -0.497, 3.049], [-1.703, 1.053, 2.443], [-0.803, 1.504, 0.918], [-0.388, 1.639, -1.973], [1.36, 1.528, -0.777], [0.196, -1.989, -0.71], [-0.846, -1.004, -0.239], [0.471, -3.023, -0.792], [0.451, -0.74, -0.947], [1.056, -0.003, 1.514], [-1.029, -0.68, 1.211], [0.119, -0.164, 2.026], [-1.016, 0.755, 1.666], [0.688, 1.53, -2.032], [1.19, 2.071, -2.823], [2.246, -0.02, -1.927], [1.296, 0.298, -1.517], [-1.725, -1.327, 1.731], [-1.766, -0.931, -0.82]]}

SMILES: C1=C([C@H]2CO2)[C@@H]1C1CC1